## Geometry and vibrations, computed (isolated molecules, Å, at the energy minimum)

### C[C@@H](Nc1ccc2sncc2c1)[C@H](CO)COCO, C13H18N2O3S

Harmonic vibrations (cm^-1): 22, 35, 38, 59, 89, 109, 128, 132, 172, 188, 206, 219, 260, 277, 292, 304, 335, 361, 372, 380, 401, 429, 435, 466, 499, 519, 559, 569, 588, 629, 639, 659, 701, 718, 733, 761, 816, 822, 843, 858, 896, 898, 949, 960, 969, 975, 990, 1009, 1031, 1065, 1087, 1101, 1119, 1136, 1154, 1168, 1181, 1197, 1203, 1248, 1266, 1276, 1283, 1294, 1312, 1321, 1364, 1385, 1392, 1395, 1397, 1406, 1418, 1428, 1442, 1444, 1448, 1458, 1498, 1505, 1507, 1522, 1524, 1529, 1536, 1605, 1660, 3001, 3014, 3034, 3037, 3045, 3059, 3094, 3098, 3114, 3123, 3125, 3167, 3191, 3200, 3204, 3618, 3744, 3829
Zero-point energy: 8.323 eV
Entropy at 298.15 K (vibrations below 60 cm^-1 counted as 60): 578.8 J/(mol K)
Rotational constants (GHz): 0.938, 0.123, 0.121

37
C[C@@H](Nc1ccc2sncc2c1)[C@H](CO)COCO C13H18N2O3S
H -0.736 -2.646 -4.725
H 1.850 2.207 -0.474
C 0.799 -1.294 1.655
H 2.470 0.454 5.336
H 0.910 -2.078 -2.998
C -0.940 -1.851 -4.022
H 0.668 -1.981 0.819
H 0.284 2.312 -1.268
H -0.546 0.478 0.303
H 1.375 -1.010 -1.033
C -0.254 -0.498 -2.101
C -3.663 0.485 -3.413
H -4.097 1.296 -2.844
N -4.342 -0.014 -4.413
C 1.434 1.034 2.306
H 0.419 2.718 0.442
O 2.228 0.484 3.359
C 0.502 0.585 0.001
H 1.899 1.966 1.986
O -0.474 -1.159 2.258
N 0.745 -0.239 -1.175
H 0.428 1.257 2.670
O 0.596 -0.268 4.848
H 0.968 -1.136 5.026
C -1.438 0.220 -2.158
C 0.781 2.046 -0.337
H -1.649 1.014 -1.457
C 1.667 0.628 4.623
H 2.372 -0.121 0.787
H 1.244 1.623 4.759
C -2.138 -1.122 -4.074
C -0.024 -1.531 -3.050
S -3.489 -1.242 -5.136
C -2.381 -0.098 -3.151
C 1.352 0.043 1.156
H 1.515 -1.744 2.345
H -0.338 -0.819 3.150

### C[C@@H](Nc1ccco1)c1ncncn1, C9H10N4O

Harmonic vibrations (cm^-1): 37, 40, 58, 118, 140, 198, 249, 263, 280, 329, 346, 398, 513, 587, 595, 604, 656, 691, 703, 720, 763, 786, 826, 843, 862, 896, 945, 977, 986, 1009, 1027, 1045, 1065, 1096, 1130, 1155, 1168, 1180, 1202, 1252, 1276, 1283, 1319, 1346, 1367, 1408, 1417, 1425, 1467, 1499, 1505, 1531, 1573, 1595, 1611, 1653, 3044, 3086, 3126, 3144, 3191, 3194, 3258, 3270, 3302, 3545
Zero-point energy: 5.156 eV
Entropy at 298.15 K (vibrations below 60 cm^-1 counted as 60): 454.3 J/(mol K)
Rotational constants (GHz): 1.162, 0.511, 0.430

24
C[C@@H](Nc1ccco1)c1ncncn1 C9H10N4O
N -0.592 2.098 -0.466
C -0.319 0.431 1.296
N -1.668 0.001 -0.681
C 1.166 -1.217 0.407
H -2.235 -0.025 2.165
C -0.883 0.869 -0.038
H 0.536 1.072 1.510
H -0.632 -1.594 1.163
H 2.076 0.638 -0.298
H -0.927 3.409 -2.021
C 2.048 -0.437 -0.274
H -0.966 0.348 3.343
H 2.806 -3.586 -0.920
C 2.490 -2.598 -0.648
H -2.790 -0.233 -2.393
C 2.918 -1.356 -0.958
H 3.745 -1.111 -1.600
C -1.378 0.615 2.373
N -1.925 1.640 -2.374
C -2.152 0.442 -1.837
O 1.409 -2.530 0.197
H -1.717 1.648 2.400
N 0.133 -0.945 1.288
C -1.142 2.421 -1.635

### C[C@@H](Nc1ccn(C(=O)O)n1)C(C)(C)C, C10H17N3O2

Harmonic vibrations (cm^-1): 32, 46, 62, 92, 112, 127, 200, 217, 221, 245, 261, 276, 289, 316, 334, 368, 381, 396, 430, 460, 504, 524, 569, 584, 588, 696, 712, 724, 746, 767, 772, 823, 876, 897, 946, 951, 954, 964, 975, 1011, 1032, 1050, 1067, 1092, 1121, 1154, 1176, 1238, 1263, 1268, 1298, 1308, 1324, 1369, 1391, 1400, 1402, 1410, 1423, 1432, 1481, 1487, 1487, 1493, 1496, 1500, 1508, 1517, 1520, 1530, 1565, 1625, 1866, 3028, 3028, 3032, 3042, 3062, 3100, 3101, 3104, 3108, 3115, 3120, 3123, 3132, 3265, 3289, 3601, 3615
Zero-point energy: 7.415 eV
Entropy at 298.15 K (vibrations below 60 cm^-1 counted as 60): 517.6 J/(mol K)
Rotational constants (GHz): 1.338, 0.286, 0.264

32
C[C@@H](Nc1ccn(C(=O)O)n1)C(C)(C)C C10H17N3O2
N -0.132 -0.858 0.301
H 1.124 -3.455 0.618
H 1.402 0.978 1.419
C 4.078 -0.973 -1.833
H -3.544 0.457 -1.105
H -1.589 2.869 -0.466
N 2.978 -1.430 -1.090
C 2.800 -2.665 -0.551
H 0.024 0.950 -0.646
H -2.232 0.498 2.388
C 1.596 -2.647 0.089
H -2.576 -0.911 1.368
H -2.011 0.797 -1.911
H 3.083 0.600 -1.866
C -2.163 2.349 0.303
C -2.467 0.294 -1.057
O 3.940 0.293 -2.209
C -0.387 0.582 0.296
H -2.274 -0.773 -1.149
H 3.545 -3.428 -0.681
C 1.089 -1.326 -0.113
H -0.483 -1.341 1.112
H -3.687 0.444 1.403
O 5.017 -1.669 -2.081
H -3.220 2.549 0.124
C -1.907 0.844 0.255
C -2.630 0.177 1.425
H 0.306 2.353 1.356
H -0.061 0.983 2.408
H -1.903 2.776 1.271
N 1.930 -0.588 -0.819
C 0.353 1.270 1.441

### C[C@@H](Nc1cnco1)[C@@H]1C[C@@H](C=O)[C@@]2(C)CC[C@@H]12, C14H20N2O2

Harmonic vibrations (cm^-1): 22, 28, 52, 58, 68, 110, 138, 156, 165, 215, 224, 249, 251, 267, 290, 305, 327, 345, 414, 433, 458, 505, 534, 573, 601, 648, 687, 698, 731, 752, 766, 780, 798, 806, 826, 861, 898, 909, 922, 944, 953, 976, 984, 998, 1003, 1019, 1027, 1066, 1073, 1096, 1108, 1116, 1120, 1123, 1163, 1173, 1196, 1211, 1230, 1240, 1251, 1258, 1270, 1278, 1285, 1287, 1299, 1322, 1335, 1343, 1365, 1375, 1382, 1408, 1411, 1416, 1425, 1480, 1491, 1496, 1500, 1502, 1503, 1512, 1520, 1573, 1664, 1767, 2912, 3021, 3023, 3033, 3039, 3042, 3055, 3060, 3061, 3078, 3092, 3103, 3104, 3106, 3116, 3124, 3128, 3286, 3292, 3581
Zero-point energy: 8.844 eV
Entropy at 298.15 K (vibrations below 60 cm^-1 counted as 60): 556.1 J/(mol K)
Rotational constants (GHz): 0.659, 0.297, 0.274

38
C[C@@H](Nc1cnco1)[C@@H]1C[C@@H](C=O)[C@@]2(C)CC[C@@H]12 C14H20N2O2
C 0.529 -1.304 1.444
H 3.306 -0.744 0.114
H 0.232 1.567 3.485
H -0.684 2.176 0.081
H 2.800 0.655 2.064
C 0.183 0.140 1.797
H 2.904 2.098 1.049
H 1.414 -2.104 -0.373
H -0.878 0.337 1.618
H -1.930 -3.252 -1.294
C -1.994 0.246 -1.577
H 0.981 0.427 -1.380
C -0.581 -1.619 -0.872
C 2.806 0.196 -0.117
C 1.292 0.053 -0.404
C 0.324 2.328 0.470
C 0.470 0.520 3.218
C -1.107 -3.023 -0.617
N -2.287 1.676 -3.271
C 0.702 -1.324 -0.085
H 1.470 -1.568 1.928
H -2.444 -1.029 -0.123
H -0.213 -2.013 1.811
H -0.331 -1.541 -1.934
H -0.576 0.349 -3.260
C -1.465 0.671 -2.753
C 0.980 1.005 0.798
H 0.259 2.967 1.353
C 2.503 1.088 1.108
H -1.467 -3.126 0.407
H -4.083 2.451 -2.431
O 0.944 -0.220 4.050
H 0.900 2.866 -0.285
H 3.362 0.697 -0.906
N -1.640 -0.644 -0.594
H -0.320 -3.760 -0.769
C -3.231 1.797 -2.413
O -3.129 0.960 -1.336

### C[C@@H](Nc1cnco1)[C@@H]1C[C@H](C=O)[C@@]2(C)CC[C@@H]12, C14H20N2O2

Harmonic vibrations (cm^-1): 27, 38, 47, 63, 92, 132, 147, 170, 191, 212, 252, 263, 280, 300, 323, 335, 350, 372, 400, 407, 481, 550, 565, 634, 642, 660, 672, 713, 744, 757, 781, 791, 798, 811, 827, 843, 892, 917, 924, 931, 954, 970, 977, 988, 1004, 1018, 1035, 1050, 1075, 1091, 1110, 1117, 1128, 1141, 1156, 1162, 1173, 1210, 1231, 1239, 1245, 1253, 1261, 1277, 1282, 1296, 1300, 1316, 1339, 1340, 1351, 1371, 1398, 1414, 1414, 1423, 1428, 1480, 1487, 1491, 1500, 1501, 1503, 1507, 1513, 1570, 1658, 1763, 2944, 3008, 3019, 3031, 3054, 3054, 3058, 3061, 3065, 3086, 3090, 3100, 3106, 3126, 3131, 3132, 3144, 3272, 3288, 3556
Zero-point energy: 8.875 eV
Entropy at 298.15 K (vibrations below 60 cm^-1 counted as 60): 542.8 J/(mol K)
Rotational constants (GHz): 0.778, 0.284, 0.261

38
C[C@@H](Nc1cnco1)[C@@H]1C[C@H](C=O)[C@@]2(C)CC[C@@H]12 C14H20N2O2
H -3.291 0.711 1.539
H 0.523 -1.851 2.287
H -1.613 -2.937 -0.367
C -0.217 0.533 0.001
O 1.735 -2.287 -0.480
C -1.268 -1.423 1.154
H 0.591 -3.563 0.547
O 1.642 2.751 -1.726
H -2.809 -1.359 2.755
C -1.562 -0.087 0.385
C -1.927 -0.813 2.422
H -0.038 -0.844 -1.644
H -0.249 1.622 0.108
C 0.137 0.218 -1.464
H -3.035 -2.490 0.570
H -1.804 -3.521 1.292
C -2.232 0.492 1.652
H 4.123 1.108 -0.419
H -2.236 -0.194 -0.463
H -1.791 0.764 -2.291
C 2.210 1.552 -1.399
C 0.272 -1.500 1.278
H 1.794 -0.019 0.736
H -0.611 2.077 -2.284
C -1.961 -2.666 0.632
C 2.549 3.676 -1.304
C 0.750 -0.067 1.037
H -0.463 0.766 -3.456
N 1.560 0.403 -1.792
C 3.404 1.806 -0.806
C -0.739 1.007 -2.431
C 0.907 -2.520 0.371
N 3.607 3.185 -0.768
H 0.659 0.494 1.969
H -1.737 1.379 2.046
H -1.252 -0.698 3.270
H 2.284 4.707 -1.448
H 2.088 -0.410 -1.509

### C[C@@H](Nc1cnco1)[C@H]1C[C@@H](C=O)[C@@]2(C)CC[C@H]12, C14H20N2O2

Harmonic vibrations (cm^-1): 29, 47, 48, 80, 87, 107, 149, 163, 212, 225, 246, 259, 279, 280, 310, 326, 337, 351, 389, 416, 489, 504, 538, 596, 616, 651, 655, 694, 702, 734, 781, 790, 805, 811, 859, 886, 889, 910, 926, 929, 946, 970, 985, 992, 1004, 1012, 1031, 1058, 1082, 1106, 1109, 1122, 1126, 1156, 1163, 1181, 1187, 1197, 1216, 1226, 1242, 1252, 1260, 1282, 1289, 1293, 1303, 1323, 1339, 1350, 1368, 1380, 1405, 1415, 1416, 1416, 1447, 1482, 1485, 1492, 1503, 1505, 1506, 1514, 1516, 1572, 1662, 1769, 2924, 2966, 2995, 3035, 3043, 3046, 3050, 3063, 3064, 3081, 3105, 3118, 3121, 3123, 3125, 3131, 3143, 3284, 3291, 3554
Zero-point energy: 8.866 eV
Entropy at 298.15 K (vibrations below 60 cm^-1 counted as 60): 546.8 J/(mol K)
Rotational constants (GHz): 0.780, 0.229, 0.216

38
C[C@@H](Nc1cnco1)[C@H]1C[C@@H](C=O)[C@@]2(C)CC[C@H]12 C14H20N2O2
C -4.066 0.427 0.273
C 2.406 1.214 -0.499
H -1.364 -1.351 0.574
H 0.539 -1.179 2.598
H 0.542 1.988 -1.309
H 3.444 -1.023 2.093
H -2.865 0.494 -2.213
H 3.367 2.645 0.876
H 2.463 0.414 2.488
H -1.390 1.140 -0.249
C 2.367 -0.094 0.322
C 1.191 -1.212 1.729
O 1.410 3.048 0.704
N -1.941 -0.891 -0.117
H 0.398 -1.027 -1.382
C -4.998 -1.071 1.449
C -1.786 0.355 -2.215
H -1.561 -0.541 -2.793
H -1.333 1.215 -2.706
O -3.774 -1.583 1.130
C -1.245 0.200 -0.801
H 2.655 -1.145 -1.568
H 3.309 1.284 -1.110
H -3.954 1.363 -0.240
H -5.628 -1.685 2.065
H 1.325 -2.244 1.413
C 1.112 1.060 -1.367
C 2.557 -0.449 1.830
C 0.240 -0.118 -0.797
H 0.588 0.701 1.096
H 2.738 -2.198 -0.156
H 4.065 -1.098 -0.515
C 2.391 2.403 0.417
C -3.193 -0.606 0.378
H 1.369 0.892 -2.411
N -5.231 0.096 0.972
C 2.979 -1.204 -0.529
C 0.878 -0.221 0.576